# Bonds broken and formed (computed, isolated molecules, 298.15 K, bond dissociation enthalpies in kcal/mol, from a machine-learned potential, ±0.5 kcal/mol)

CC(=O)CNS(=O)(=O)CO + water (O) -> O=S(=O)(CO)NCO + acetaldehyde (CC=O); broken C-C in CC(=O)CNS(=O)(=O)CO 80.3, O-H in water (O) 118.6; formed C-O in O=S(=O)(CO)NCO 96.1, C-H in acetaldehyde (CC=O) 89.1; ΔH 198.9 - 185.2 = 13.7 kcal/mol